# Tautomers (computed, isolated molecules, 298.15 K, from a machine-learned potential, ±3 kJ/mol)

tautomer A                tautomer B                ΔH (A to B) (kJ/mol)  ΔG (A to B) (kJ/mol)  B at equilibrium (%)
CCC(N=C(O)c1ccccc1)C1CC1  CCC(NC(=O)c1ccccc1)C1CC1  -58.1                 -59.4                 >99
CSC1C=C(O)N(c2ccccc2)C1   CSC1CC(=O)N(c2ccccc2)C1   -106.1                -104.2                >99